# Electron affinities of radicals, calculated (isolated molecules, 298.15 K, machine-learned potential, ±2 kJ/mol)

radical: anion, electron affinity (kJ/mol)
CC(=O)NCC#CC[NH]: CC(=O)NCC#CC[NH-], 151
[CH2]C(=O)NCC#CCS: [CH2-]C(=O)NCC#CCS, 168
[CH2]C(=O)NCC#CCN: [CH2-]C(=O)NCC#CCN, 169
[CH2]C(=O)OCC#CCS: [CH2-]C(=O)OCC#CCS, 188
CC(=O)OCC#CC[S]: CC(=O)OCC#CC[S-], 231
CC(=O)NCC#CC[S]: CC(=O)NCC#CC[S-], 257
CC(=O)[N]CC#CCN: CC(=O)[N-]CC#CCN, 282
CC(=O)[N]CC#CCS: CC(=O)[N-]CC#CCS, 287